Acidities of CC(O)(C#N)c1ccncc1 (calculated, isolated molecules, 298.15 K, ±0.02 eV)

ion formed             atom  deprotonation enthalpy (eV)
CC([O-])(C#N)c1ccncc1  O     14.959